Conformers (computed, isolated molecules, atoms numbered as in the SMILES, hydrogens last, from a machine-learned potential, ±0.004 eV):

Clc1ccc([C@H]2C[C@@H]2/C=C\Br)cc1

| conformer | shape | relative energy (eV) |
| --- | --- | --- |
| 1 | C4-C5-C6-C7 146°; C7-C8-C9-C10 150° | 0.000 |
| 2 | C4-C5-C6-C7 -82°; C7-C8-C9-C10 150° | 0.044 |
| 3 | C4-C5-C6-C7 -130°; C7-C8-C9-C10 -35° | 0.160 |

CS[C@H]1C[C@H](CN)OC1=O

| conformer | shape | relative energy (eV) |
| --- | --- | --- |
| 1 | C1-S2-C3-C4 -176°; C4-C5-C6-N7 -57°; C5-C6-N7-H20 -69° | 0.000 |
| 2 | C1-S2-C3-C4 -175°; C4-C5-C6-N7 -177°; C5-C6-N7-H20 55° | 0.036 |
| 3 | C1-S2-C3-C4 -176°; C4-C5-C6-N7 -60°; C5-C6-N7-H20 66° | 0.052 |
| 4 | C1-S2-C3-C4 -175°; C4-C5-C6-N7 64°; C5-C6-N7-H20 75° | 0.068 |
| 5 | C1-S2-C3-C4 -175°; C4-C5-C6-N7 65°; C5-C6-N7-H20 61° | 0.089 |

CS[C@H]1C[C@@H](CN)OC1=O

| conformer | shape | relative energy (eV) |
| --- | --- | --- |
| 1 | C1-S2-C3-C4 -70°; C4-C5-C6-N7 58°; C5-C6-N7-H20 70° | 0.000 |
| 2 | C1-S2-C3-C4 172°; C4-C5-C6-N7 -178°; C5-C6-N7-H20 178° | 0.008 |
| 3 | C1-S2-C3-C4 173°; C4-C5-C6-N7 178°; C5-C6-N7-H20 -55° | 0.024 |
| 4 | C1-S2-C3-C4 173°; C4-C5-C6-N7 60°; C5-C6-N7-H20 -66° | 0.029 |
| 5 | C1-S2-C3-C4 -71°; C4-C5-C6-N7 -179°; C5-C6-N7-H20 177° | 0.033 |